## Conformers (computed, gas phase, atoms numbered as in the SMILES, hydrogens last, machine-learned potential, ±0.1 kcal/mol)

### C/C(=C/CO)c1ccccc1

conformer,shape,energy above the lowest (kcal/mol)
1,C2-C3-C4-O5 -127°; C3-C4-O5-H18 59°; C1-C2-C6-C7 124°,0.00
2,C2-C3-C4-O5 97°; C3-C4-O5-H18 53°; C1-C2-C6-C7 130°,0.31
3,C2-C3-C4-O5 103°; C3-C4-O5-H18 170°; C1-C2-C6-C7 129°,0.49
4,C2-C3-C4-O5 17°; C3-C4-O5-H18 40°; C1-C2-C6-C7 56°,3.06

### C/C(=C\CO)c1ccccc1

conformer,shape,energy above the lowest (kcal/mol)
1,C2-C3-C4-O5 124°; C3-C4-O5-H18 -56°; C1-C2-C6-C7 32°,0.00
2,C2-C3-C4-O5 -119°; C3-C4-O5-H18 51°; C1-C2-C6-C7 37°,0.19
3,C2-C3-C4-O5 137°; C3-C4-O5-H18 174°; C1-C2-C6-C7 -147°,1.02
4,C2-C3-C4-O5 -123°; C3-C4-O5-H18 -171°; C1-C2-C6-C7 35°,1.38
5,C2-C3-C4-O5 -75°; C3-C4-O5-H18 -176°; C1-C2-C6-C7 -149°,1.48